**Computed conformers (gas phase, atoms numbered as in the SMILES, hydrogens last, from a machine-learned potential, ±0.4 kJ/mol)**

**CO/C(CCc1ccccc1)=N\CC(F)F**

conformer: shape | energy above the lowest (kJ/mol)
- 1: C1-O2-C3-C4 5°; O2-C3-C4-C5 -161°; C3-C4-C5-C6 74°; C4-C5-C6-C7 -100°; C3-N12-C13-C14 174° | 0.00
- 2: C1-O2-C3-C4 -2°; O2-C3-C4-C5 -103°; C3-C4-C5-C6 64°; C4-C5-C6-C7 -86°; C3-N12-C13-C14 -174° | 0.26
- 3: C1-O2-C3-C4 1°; O2-C3-C4-C5 159°; C3-C4-C5-C6 -75°; C4-C5-C6-C7 -81°; C3-N12-C13-C14 -84° | 4.63
- 4: C1-O2-C3-C4 3°; O2-C3-C4-C5 139°; C3-C4-C5-C6 -67°; C4-C5-C6-C7 -76°; C3-N12-C13-C14 -86° | 5.08
- 5: C1-O2-C3-C4 -11°; O2-C3-C4-C5 -180°; C3-C4-C5-C6 178°; C4-C5-C6-C7 -89°; C3-N12-C13-C14 81° | 6.36

**CO/C(CCc1ccccc1)=N/CCC(=O)O**

- 1: C1-O2-C3-C4 177°; O2-C3-C4-C5 -72°; C3-C4-C5-C6 -59°; C4-C5-C6-C7 99°; C3-N12-C13-C14 -128°; hydrogen bond O17-H···N12 1.77 Å | 0.00
- 2: C1-O2-C3-C4 -177°; O2-C3-C4-C5 74°; C3-C4-C5-C6 63°; C4-C5-C6-C7 -107°; C3-N12-C13-C14 122° | 3.69
- 3: C1-O2-C3-C4 -177°; O2-C3-C4-C5 75°; C3-C4-C5-C6 66°; C4-C5-C6-C7 -86°; C3-N12-C13-C14 -168° | 10.05
- 4: C1-O2-C3-C4 178°; O2-C3-C4-C5 -86°; C3-C4-C5-C6 179°; C4-C5-C6-C7 96°; C3-N12-C13-C14 -150°; hydrogen bond O17-H···N12 1.77 Å | 10.79

**CO/C(CCc1ccccc1)=N/CNC(C)=O**

- 1: C1-O2-C3-C4 179°; O2-C3-C4-C5 -44°; C3-C4-C5-C6 -61°; C4-C5-C6-C7 101°; C3-N12-C13-N14 -101° | 0.00
- 2: C1-O2-C3-C4 -172°; O2-C3-C4-C5 95°; C3-C4-C5-C6 -56°; C4-C5-C6-C7 -76°; C3-N12-C13-N14 142° | 3.22
- 3: C1-O2-C3-C4 177°; O2-C3-C4-C5 -73°; C3-C4-C5-C6 -63°; C4-C5-C6-C7 90°; C3-N12-C13-N14 180° | 5.64
- 4: C1-O2-C3-C4 177°; O2-C3-C4-C5 -85°; C3-C4-C5-C6 -178°; C4-C5-C6-C7 -90°; C3-N12-C13-N14 -174° | 10.90
- 5: C1-O2-C3-C4 -177°; O2-C3-C4-C5 87°; C3-C4-C5-C6 176°; C4-C5-C6-C7 93°; C3-N12-C13-N14 169° | 11.01

**CO/C(CCc1ccccc1)=N\CNC(C)=O**

- 1: C1-O2-C3-C4 -3°; O2-C3-C4-C5 106°; C3-C4-C5-C6 -63°; C4-C5-C6-C7 -91°; C3-N12-C13-N14 -173° | 0.00
- 2: C1-O2-C3-C4 4°; O2-C3-C4-C5 -168°; C3-C4-C5-C6 68°; C4-C5-C6-C7 66°; C3-N12-C13-N14 157° | 0.10
- 3: C1-O2-C3-C4 0°; O2-C3-C4-C5 -179°; C3-C4-C5-C6 -179°; C4-C5-C6-C7 -90°; C3-N12-C13-N14 -179° | 0.45
- 4: C1-O2-C3-C4 -22°; O2-C3-C4-C5 175°; C3-C4-C5-C6 -76°; C4-C5-C6-C7 11°; C3-N12-C13-N14 -128° | 1.38
- 5: C1-O2-C3-C4 -9°; O2-C3-C4-C5 177°; C3-C4-C5-C6 -69°; C4-C5-C6-C7 -61°; C3-N12-C13-N14 -154° | 4.43

**CO/C(CCc1ccccc1)=N/C[Si](C)(C)C**

- 1: C1-O2-C3-C4 177°; O2-C3-C4-C5 -73°; C3-C4-C5-C6 -63°; C4-C5-C6-C7 89°; C3-N12-C13-Si14 99° | 0.00
- 2: C1-O2-C3-C4 178°; O2-C3-C4-C5 -72°; C3-C4-C5-C6 -64°; C4-C5-C6-C7 -87°; C3-N12-C13-Si14 -165° | 1.80
- 3: C1-O2-C3-C4 179°; O2-C3-C4-C5 -67°; C3-C4-C5-C6 -62°; C4-C5-C6-C7 -78°; C3-N12-C13-Si14 -152° | 1.92
- 4: C1-O2-C3-C4 -177°; O2-C3-C4-C5 90°; C3-C4-C5-C6 180°; C4-C5-C6-C7 82°; C3-N12-C13-Si14 123° | 4.80
- 5: C1-O2-C3-C4 -178°; O2-C3-C4-C5 83°; C3-C4-C5-C6 -179°; C4-C5-C6-C7 82°; C3-N12-C13-Si14 122° | 4.93

**CO/C(CCc1ccccc1)=N\C[Si](C)(C)C**

- 1: C1-O2-C3-C4 -9°; O2-C3-C4-C5 172°; C3-C4-C5-C6 -66°; C4-C5-C6-C7 148°; C3-N12-C13-Si14 -93° | 0.00
- 2: C1-O2-C3-C4 3°; O2-C3-C4-C5 -107°; C3-C4-C5-C6 63°; C4-C5-C6-C7 -85°; C3-N12-C13-Si14 -96° | 1.62
- 3: C1-O2-C3-C4 -33°; O2-C3-C4-C5 -67°; C3-C4-C5-C6 -63°; C4-C5-C6-C7 -60°; C3-N12-C13-Si14 96° | 2.20
- 4: C1-O2-C3-C4 5°; O2-C3-C4-C5 -168°; C3-C4-C5-C6 76°; C4-C5-C6-C7 -100°; C3-N12-C13-Si14 -95° | 3.02
- 5: C1-O2-C3-C4 1°; O2-C3-C4-C5 -178°; C3-C4-C5-C6 -179°; C4-C5-C6-C7 -87°; C3-N12-C13-Si14 -177° | 11.07